**Bond strengths of Cc1ccc(F)cc1NOC(F)(F)F (calculated, gas phase, 298.15 K, from a machine-learned potential, ±0.6 kcal/mol)**

bond,radicals formed,bond dissociation enthalpy (kcal/mol)
N-O,Cc1ccc(F)cc1[NH] + [O]C(F)(F)F,51.7
C-O,Cc1ccc(F)cc1N[O] + F[C](F)F,69.3
N-H,Cc1ccc(F)cc1[N]OC(F)(F)F + hydrogen atom ([H]),76.9
C-N,Cc1[c]cc(F)cc1 + [NH]OC(F)(F)F,89.4
C-H,[CH2]c1ccc(F)cc1NOC(F)(F)F + hydrogen atom ([H]),90.0
C-C,methyl radical ([CH3]) + Fc1cc[c]c(NOC(F)(F)F)c1,105.4
C-H,Cc1[c]cc(F)cc1NOC(F)(F)F + hydrogen atom ([H]),113.2
C-H,Cc1c[c]c(F)cc1NOC(F)(F)F + hydrogen atom ([H]),116.1
C-H,Cc1ccc(F)[c]c1NOC(F)(F)F + hydrogen atom ([H]),117.0
C-F,Cc1cc[c]cc1NOC(F)(F)F + fluorine atom ([F]),126.6
C-F,Cc1ccc(F)cc1NO[C](F)F + fluorine atom ([F]),129.0